Bond dissociation enthalpies, calculated (gas phase, 298.15 K, ±0.6 kcal/mol)

C=COCC=Cc1ccc(Cl)cc1:

bond	radicals formed	bond dissociation enthalpy (kcal/mol)
C-C	[CH]=CCOC=C + Clc1cc[c]cc1	117.6
C-H	C=COCC=Cc1c[c]c(Cl)cc1 + [H]	114.4
C-H	[CH]=COCC=Cc1ccc(Cl)cc1 + [H]	112.7
C-H	C=COCC=Cc1[c]cc(Cl)cc1 + [H]	112.4
C-H	C=COC[C]=Cc1ccc(Cl)cc1 + [H]	110.0
C-H	C=[C]OCC=Cc1ccc(Cl)cc1 + [H]	109.8
C-H	C=COCC=[C]c1ccc(Cl)cc1 + [H]	104.0
C-O	[CH]=C + [O]CC=Cc1ccc(Cl)cc1	101.1
C-C	[CH2]OC=C + [CH]=Cc1ccc(Cl)cc1	99.1
C-Cl	C=COCC=Cc1cc[c]cc1 + [Cl]	97.2
C-H	C=CO[CH]C=Cc1ccc(Cl)cc1 + [H]	78.2
C-O	C=C[O] + [CH2]C=Cc1ccc(Cl)cc1	45.9

C=COCC=Cc1ccc(F)cc1:

bond	radicals formed	bond dissociation enthalpy (kcal/mol)
C-F	C=COCC=Cc1cc[c]cc1 + [F]	126.6
C-C	[CH]=CCOC=C + Fc1cc[c]cc1	117.6
C-H	C=COCC=Cc1c[c]c(F)cc1 + [H]	115.0
C-H	[CH]=COCC=Cc1ccc(F)cc1 + [H]	112.7
C-H	C=COCC=Cc1[c]cc(F)cc1 + [H]	112.2
C-H	C=[C]OCC=Cc1ccc(F)cc1 + [H]	110.1
C-H	C=COC[C]=Cc1ccc(F)cc1 + [H]	109.9
C-H	C=COCC=[C]c1ccc(F)cc1 + [H]	104.9
C-O	[CH]=C + [O]CC=Cc1ccc(F)cc1	101.1
C-C	[CH2]OC=C + [CH]=Cc1ccc(F)cc1	99.1
C-H	C=CO[CH]C=Cc1ccc(F)cc1 + [H]	78.5
C-O	C=C[O] + [CH2]C=Cc1ccc(F)cc1	46.1

C=COCC=Cc1ccco1:

bond	radicals formed	bond dissociation enthalpy (kcal/mol)
C-C	[CH]=CCOC=C + [c]1ccco1	127.2
C-H	C=COCC=Cc1[c]cco1 + [H]	120.0
C-H	C=COCC=Cc1c[c]co1 + [H]	120.0
C-H	C=COCC=Cc1cc[c]o1 + [H]	119.8
C-H	[CH]=COCC=Cc1ccco1 + [H]	112.7
C-H	C=COC[C]=Cc1ccco1 + [H]	111.3
C-H	C=[C]OCC=Cc1ccco1 + [H]	109.7
C-H	C=COCC=[C]c1ccco1 + [H]	105.1
C-C	[CH2]OC=C + [CH]=Cc1ccco1	100.9
C-O	[CH]=C + [O]CC=Cc1ccco1	100.3
C-H	C=CO[CH]C=Cc1ccco1 + [H]	76.9
C-O	C=C[O] + [CH2]C=Cc1ccco1	44.5